Bond dissociation enthalpy by substituent (calculated, gas phase, 298.15 K, machine-learned potential, ±0.03 eV)

substituent	molecule	product	bond dissociation enthalpy (eV)
cyclopropyl	NC(=O)C(NC(=O)c1ccccc1)C1CC1	NC(=O)C(N[C]=O)C1CC1 + [c]1ccccc1	4.431
ethynyl	C#CC(NC(=O)c1ccccc1)C(N)=O	C#CC(N[C]=O)C(N)=O + [c]1ccccc1	4.437
isopropyl	CC(C)C(NC(=O)c1ccccc1)C(N)=O	CC(C)C(N[C]=O)C(N)=O + [c]1ccccc1	4.444
acetamido	CC(=O)NC(NC(=O)c1ccccc1)C(N)=O	CC(=O)NC(N[C]=O)C(N)=O + [c]1ccccc1	4.454
methoxycarbonyl	COC(=O)C(NC(=O)c1ccccc1)C(N)=O	COC(=O)C(N[C]=O)C(N)=O + [c]1ccccc1	4.485
cyano	N#CC(NC(=O)c1ccccc1)C(N)=O	N#CC(N[C]=O)C(N)=O + [c]1ccccc1	4.490
carboxy	NC(=O)C(NC(=O)c1ccccc1)C(=O)O	NC(=O)C(N[C]=O)C(=O)O + [c]1ccccc1	4.527
methylsulfonyl	CS(=O)(=O)C(NC(=O)c1ccccc1)C(N)=O	CS(=O)(=O)C(N[C]=O)C(N)=O + [c]1ccccc1	4.529